Conformers of C[C@@H]1[C@H]2CCCS[C@@]([C@@H](C)NO)(N(C)C)[C@H]2C[C@H]1F (computed, gas phase, atoms numbered as in the SMILES, hydrogens last, ±0.1 kcal/mol)

conformer,shape,relative energy (kcal/mol)
1,S7-C8-C9-C10 176°; C8-C9-N11-O12 -68°; C9-N11-O12-H36 -124°; S7-C8-N13-C14 -63°,0.00
2,S7-C8-C9-C10 173°; C8-C9-N11-O12 -72°; C9-N11-O12-H36 -124°; S7-C8-N13-C14 153°,0.56
3,S7-C8-C9-C10 36°; C8-C9-N11-O12 163°; C9-N11-O12-H36 -126°; S7-C8-N13-C14 155°,2.43
4,S7-C8-C9-C10 164°; C8-C9-N11-O12 -99°; C9-N11-O12-H36 138°; S7-C8-N13-C14 -59°,2.62
5,S7-C8-C9-C10 62°; C8-C9-N11-O12 158°; C9-N11-O12-H36 -126°; S7-C8-N13-C14 163°,3.42